Geometry and vibrations of C[S@@](=O)[C@@H]1NC(=O)[C@@H]1C1CC1, C7H11NO2S (calculated, isolated molecules, Å, at the energy minimum):

22
C[S@@](=O)[C@@H]1NC(=O)[C@@H]1C1CC1
C 2.7593 0.1473 -0.1715
S 1.4309 1.3058 -0.5165
O 1.9038 2.1840 -1.6166
C 0.3597 0.0994 -1.3565
N -0.8116 0.7636 -1.8860
C -1.7180 0.0799 -1.1184
O -2.9105 0.1519 -1.0039
C -0.5967 -0.7831 -0.4957
C -0.4826 -0.7838 1.0003
C -1.7354 -0.8859 1.8290
C -0.9525 0.3947 1.8076
H 3.5620 0.7153 0.2911
H 2.4057 -0.6230 0.5118
H 3.1000 -0.2814 -1.1124
H 0.9762 -0.4054 -2.1028
H -0.8975 1.5339 -2.5295
H -0.6378 -1.8004 -0.8860
H 0.3751 -1.3175 1.3888
H -2.6741 -0.8933 1.2964
H -1.6932 -1.4944 2.7188
H -1.3843 1.2272 1.2718
H -0.3785 0.6653 2.6804

Harmonic vibrations (cm^-1): 48, 66, 83, 120, 160, 170, 201, 262, 279, 342, 359, 383, 428, 508, 531, 692, 703, 708, 782, 800, 827, 855, 922, 926, 946, 952, 991, 1028, 1061, 1069, 1094, 1105, 1126, 1145, 1169, 1196, 1207, 1238, 1270, 1304, 1330, 1346, 1380, 1411, 1453, 1474, 1474, 1517, 1856, 3044, 3057, 3080, 3148, 3148, 3152, 3156, 3160, 3236, 3251, 3618
Zero-point energy: 4.795 eV
Entropy at 298.15 K (vibrations below 60 cm^-1 counted as 60): 444.8 J/(mol K)
Rotational constants (GHz): 1.538, 0.780, 0.606